# Calculated reaction enthalpies from bond strengths (gas phase, 298.15 K, bond dissociation enthalpies in kJ/mol, ±2 kJ/mol)

CC(=O)c1cnc(O)nc1 + chlorine (ClCl) -> hydrogen chloride (Cl) + O=C(CCl)c1cnc(O)nc1: ΔH -99.4 kJ/mol
  broken: H-C in CC(=O)c1cnc(O)nc1 404.8, Cl-Cl in chlorine (ClCl) 242.0
  formed: H-Cl in hydrogen chloride (Cl) 431.1, C-Cl in O=C(CCl)c1cnc(O)nc1 315.1

CC(=O)c1ncc(C#N)cn1 + bromine (BrBr) -> N#Cc1cnc(Br)nc1 + CC(=O)Br: ΔH -41.9 kJ/mol
  broken: C-C in CC(=O)c1ncc(C#N)cn1 381.1, Br-Br in bromine (BrBr) 192.5
  formed: C-Br in N#Cc1cnc(Br)nc1 325.5, C-Br in CC(=O)Br 290.0

CC(=O)c1ncc(C(C)(C)C)cn1 + chlorine (ClCl) -> acetyl chloride (CC(=O)Cl) + CC(C)(C)c1cnc(Cl)nc1: ΔH -120.5 kJ/mol
  broken: C-C in CC(=O)c1ncc(C(C)(C)C)cn1 382.4, Cl-Cl in chlorine (ClCl) 242.0
  formed: C-Cl in acetyl chloride (CC(=O)Cl) 352.4, C-Cl in CC(C)(C)c1cnc(Cl)nc1 392.5